Electron affinities of radicals (computed, isolated molecules, 298.15 K, from a machine-learned potential, ±0.02 eV)

radical	anion	electron affinity (eV)
[CH2]C(=O)c1nc[nH]n1	[CH2-]C(=O)c1nc[nH]n1	1.895
[CH2]C(=O)c1cnsc1	[CH2-]C(=O)c1cnsc1	2.327
[CH2]C(=O)c1cnoc1	[CH2-]C(=O)c1cnoc1	2.346
[CH2]C(=O)c1csnn1	[CH2-]C(=O)c1csnn1	2.362
[CH2]C(=O)c1cnsn1	[CH2-]C(=O)c1cnsn1	2.384
[CH2]C(=O)c1conn1	[CH2-]C(=O)c1conn1	2.415
CC(=O)C1=N[N]C=N1	CC(=O)c1nc[n-]n1	3.958